Heats of reaction, calculated (gas phase, 298.15 K, ±0.7 kcal/mol)

reaction: reaction enthalpy (kcal/mol); Gibbs energy of reaction (kcal/mol)
NCc1ccc(Cc2ccccc2)[nH]1 + ClCl (chlorine) ⇌ NCc1ccc(Cc2cccc(Cl)c2)[nH]1 + Cl (hydrogen chloride): -29.6; -28.8
NCc1ccc(Cc2ccccc2)[nH]1 + O[N+](=O)[O-] (nitric acid) ⇌ NCc1ccc(Cc2ccc([N+](=O)[O-])cc2)[nH]1 + O (water): -31.2; -29.6
NCc1ccc(Cc2ccccc2)[nH]1 + ClCl (chlorine) ⇌ NCc1ccc(C(Cl)c2ccccc2)[nH]1 + Cl (hydrogen chloride): -28.6; -27.8
NCc1ccc(Cc2ccccc2)[nH]1 + C (methane) ⇌ CN (methylamine) + Cc1ccc(Cc2ccccc2)[nH]1: 5.6; 3.1
Nc1ccc(Cl)[nH]1 + O[N+](=O)[O-] (nitric acid) ⇌ Nc1[nH]c(Cl)cc1[N+](=O)[O-] + O (water): -34.7; -32.2
Nc1ccc(Cl)[nH]1 + ClCl (chlorine) ⇌ Nc1[nH]c(Cl)cc1Cl + Cl (hydrogen chloride): -27.8; -27.5
Nc1ccc(Cl)[nH]1 + ClCl (chlorine) ⇌ Nc1cc(Cl)c(Cl)[nH]1 + Cl (hydrogen chloride): -26.6; -26.2
Nc1ccc(Cl)[nH]1 + O[N+](=O)[O-] (nitric acid) ⇌ Nc1cc([N+](=O)[O-])c(Cl)[nH]1 + O (water): -28.1; -26.5